# Computed tautomers (isolated molecules, 298.15 K, ±2 kJ/mol)

tautomer A,tautomer B,ΔH (A to B) (kJ/mol),ΔG (A to B) (kJ/mol),B at equilibrium (%)
CC(=O)Nc1nccc(CO)n1,C=C(O)N=c1nc(CO)cc[nH]1,145.8,148.2,<1
CC(=O)Nc1nccc(CO)n1,CC(=O)N=c1nccc(CO)[nH]1,56.3,55.7,<1
CC(=O)Nc1nccc(CO)n1,C=C(O)N=c1nccc(CO)[nH]1,145.5,147.2,<1
CC(=O)Nc1nccc(CO)n1,CC(=O)N=c1nc(CO)cc[nH]1,38.8,39.7,<1